# Computed isomers of C6H10ClNO2 (isolated molecules, 298.15 K, machine-learned potential, ±0.8 kJ/mol)

isomer	ΔH relative to the lowest isomer listed (kJ/mol)
CC/C=N/OC(=O)CCCl	0.0
CC/C=N\OC(=O)CCCl	2.8